**Computed geometry and vibrations of O=C(O)[C@H]1CCC(=O)[C@H](F)C1, C7H9FO3 (gas phase, Å, at the energy minimum)**

Harmonic vibrations (cm^-1): 34, 68, 121, 165, 179, 239, 283, 358, 370, 436, 483, 506, 588, 614, 650, 730, 741, 766, 828, 893, 934, 960, 1008, 1018, 1054, 1105, 1125, 1150, 1175, 1194, 1275, 1277, 1290, 1314, 1344, 1357, 1371, 1379, 1383, 1429, 1478, 1478, 1508, 1789, 1815, 3036, 3058, 3058, 3066, 3114, 3115, 3118, 3134, 3771
Zero-point energy: 99.7 kcal/mol
Entropy at 298.15 K (vibrations below 60 cm^-1 counted as 60): 414.5 J/(mol K)
Rotational constants (GHz): 2.064, 0.700, 0.646

20
C7H9FO3
C 1.208 1.633 0.475
C 0.516 0.909 1.621
F 1.403 -0.054 2.110
H 0.306 1.610 2.425
C -0.726 0.208 1.110
C 0.326 0.024 -1.182
H 2.304 -0.003 -0.322
C -1.614 -1.408 -0.564
O 1.340 2.835 0.478
C 1.586 0.739 -0.676
H 2.047 1.340 -1.455
O -1.309 -2.416 -1.407
H -1.440 0.960 0.769
C -0.375 -0.729 -0.042
H -2.150 -2.785 -1.705
O -2.747 -1.105 -0.297
H -0.365 0.761 -1.600
H 0.588 -0.669 -1.979
H -1.197 -0.337 1.926
H 0.298 -1.512 0.314